**Tautomers (calculated, isolated molecules, 298.15 K, ±2 kJ/mol)**

tautomer A,tautomer B,ΔH (A to B) (kJ/mol),ΔG (A to B) (kJ/mol)
NC(C(=O)NCC=O)C1CC1,N=C(C1CC1)C(O)NCC=O,83.8,85.2
NC(C(=O)NCC=O)C1CC1,NC(C(=O)NC=CO)C1CC1,11.1,15.4
NC(C(=O)NCC=O)C1CC1,NC(=C1CC1)C(O)NCC=O,147.3,147.5
NC(C(=O)NCC=O)C1CC1,N=C(C1CC1)C(O)NC=CO,109.8,114.5